Conformers, calculated (gas phase, atoms numbered as in the SMILES, hydrogens last, from a machine-learned potential, ±0.4 kJ/mol)

C=C(NC(=O)[C@@H]1CC[C@H]2Cc3n[nH]cc3[C@]2(CC)N1)c1nn[nH]n1:

conformer: shape, relative energy (kJ/mol)
- 1: C1-C2-N3-C4 0°; C2-N3-C4-O5 -2°; N3-C4-C6-C7 156°; C15-C16-C17-C18 -72°; C1-C2-C20-N21 178°; C4 on C6 equatorial; C10 on C9 equatorial; C15 on C16 equatorial; C17 on C16 axial, 0.00
- 2: C1-C2-N3-C4 0°; C2-N3-C4-O5 2°; N3-C4-C6-C7 99°; C15-C16-C17-C18 -71°; C1-C2-C20-N21 -176°; C4 on C6 equatorial; C10 on C9 equatorial; C15 on C16 equatorial; C17 on C16 axial, 1.44
- 3: C1-C2-N3-C4 6°; C2-N3-C4-O5 -1°; N3-C4-C6-C7 103°; C15-C16-C17-C18 -70°; C1-C2-C20-N21 -176°; C4 on C6 equatorial; C10 on C9 equatorial; C15 on C16 equatorial; C17 on C16 axial; hydrogen bond N3-H···N19 2.13 Å, 1.69
- 4: C1-C2-N3-C4 -5°; C2-N3-C4-O5 3°; N3-C4-C6-C7 94°; C15-C16-C17-C18 -71°; C1-C2-C20-N21 0°; C4 on C6 equatorial; C10 on C9 equatorial; C15 on C16 equatorial; C17 on C16 axial, 2.31
- 5: C1-C2-N3-C4 4°; C2-N3-C4-O5 -4°; N3-C4-C6-C7 -89°; C15-C16-C17-C18 56°; C1-C2-C20-N21 -180°; C4 on C6 equatorial; C10 on C9 equatorial; C15 on C16 equatorial; C17 on C16 axial, 17.10

CSC/C=C/C(=O)CC(C)C:

- 1: C1-S2-C3-C4 -68°; S2-C3-C4-C5 112°; C4-C5-C6-O7 180°; C5-C6-C8-C9 -171°; C6-C8-C9-C10 70°, 0.00
- 2: C1-S2-C3-C4 -67°; S2-C3-C4-C5 110°; C4-C5-C6-O7 -175°; C5-C6-C8-C9 75°; C6-C8-C9-C10 62°, 0.38
- 3: C1-S2-C3-C4 -66°; S2-C3-C4-C5 112°; C4-C5-C6-O7 2°; C5-C6-C8-C9 172°; C6-C8-C9-C10 168°, 2.07
- 4: C1-S2-C3-C4 66°; S2-C3-C4-C5 -110°; C4-C5-C6-O7 7°; C5-C6-C8-C9 67°; C6-C8-C9-C10 59°, 2.98
- 5: C1-S2-C3-C4 66°; S2-C3-C4-C5 -112°; C4-C5-C6-O7 -3°; C5-C6-C8-C9 -70°; C6-C8-C9-C10 -63°, 3.97

CSC/C=C\C(=O)CC(C)C:

- 1: C1-S2-C3-C4 -69°; S2-C3-C4-C5 105°; C4-C5-C6-O7 -4°; C5-C6-C8-C9 170°; C6-C8-C9-C10 167°, 0.00
- 2: C1-S2-C3-C4 69°; S2-C3-C4-C5 -106°; C4-C5-C6-O7 8°; C5-C6-C8-C9 174°; C6-C8-C9-C10 166°, 0.31
- 3: C1-S2-C3-C4 -68°; S2-C3-C4-C5 106°; C4-C5-C6-O7 -3°; C5-C6-C8-C9 74°; C6-C8-C9-C10 63°, 1.09
- 4: C1-S2-C3-C4 174°; S2-C3-C4-C5 131°; C4-C5-C6-O7 18°; C5-C6-C8-C9 -172°; C6-C8-C9-C10 70°, 11.19

CSCC(=O)C(=O)C[N+](=O)[O-]:

- 1: C1-S2-C3-C4 66°; S2-C3-C4-O5 -102°; C3-C4-C6-O7 22°; C4-C6-C8-N9 52°; C6-C8-N9-O10 30°, 0.00
- 2: C1-S2-C3-C4 -73°; S2-C3-C4-O5 96°; C3-C4-C6-O7 -20°; C4-C6-C8-N9 176°; C6-C8-N9-O10 -86°, 1.61
- 3: C1-S2-C3-C4 68°; S2-C3-C4-O5 -4°; C3-C4-C6-O7 -26°; C4-C6-C8-N9 -58°; C6-C8-N9-O10 -18°, 9.75

COC(=O)c1[nH]c([N+](=O)[O-])cc1CC(=O)c1ccc(N)nc1:

- 1: C1-O2-C3-O4 -1°; O2-C3-C5-N6 -1°; N6-C7-N8-O9 -180°; C11-C12-C13-C14 -57°; C12-C13-C14-O15 97°, 0.00
- 2: C1-O2-C3-O4 -3°; O2-C3-C5-N6 177°; N6-C7-N8-O9 1°; C11-C12-C13-C14 109°; C12-C13-C14-O15 -4°, 0.97
- 3: C1-O2-C3-O4 -1°; O2-C3-C5-N6 -179°; N6-C7-N8-O9 0°; C11-C12-C13-C14 55°; C12-C13-C14-O15 -98°, 1.51
- 4: C1-O2-C3-O4 3°; O2-C3-C5-N6 -178°; N6-C7-N8-O9 -1°; C11-C12-C13-C14 -112°; C12-C13-C14-O15 13°, 1.56
- 5: C1-O2-C3-O4 1°; O2-C3-C5-N6 -3°; N6-C7-N8-O9 -180°; C11-C12-C13-C14 108°; C12-C13-C14-O15 -3°, 2.38

ONc1ccc2cn(COC(F)(F)F)nc2c1:

- 1: H18-O1-N2-C3 120°; O1-N2-C3-C4 164°; C7-N8-C9-O10 68°; N8-C9-O10-C11 73°; C9-O10-C11-F12 50°, 0.00
- 2: H18-O1-N2-C3 120°; O1-N2-C3-C4 164°; C7-N8-C9-O10 99°; N8-C9-O10-C11 -78°; C9-O10-C11-F12 71°, 0.77
- 3: H18-O1-N2-C3 120°; O1-N2-C3-C4 164°; C7-N8-C9-O10 83°; N8-C9-O10-C11 179°; C9-O10-C11-F12 180°, 2.17
- 4: H18-O1-N2-C3 127°; O1-N2-C3-C4 -49°; C7-N8-C9-O10 -68°; N8-C9-O10-C11 -74°; C9-O10-C11-F12 -51°, 3.54
- 5: H18-O1-N2-C3 128°; O1-N2-C3-C4 -49°; C7-N8-C9-O10 68°; N8-C9-O10-C11 76°; C9-O10-C11-F12 171°, 3.62